**Enthalpies of homolysis (calculated, isolated molecules, 298.15 K, ±1.8 kJ/mol)**

**CS(=O)CPBr**

bond: radicals formed; enthalpy of homolysis (kJ/mol)
C-H: [CH2]S(=O)CPBr + [H]; 423
C-H: CS(=O)[CH]PBr + [H]; 396
P-H: CS(=O)C[P]Br + [H]; 324
C-P: [CH2]S(C)=O + [PH]Br; 292
Br-P: CS(=O)C[PH] + [Br]; 284
C-S: [CH3] + O=[S]CPBr; 226
C-S: C[S]=O + [CH2]PBr; 209

**CS(=O)PCCC(=O)O**

O-H: CS(=O)PCCC([O])=O + [H]; 462
C-O: CS(=O)PCC[C]=O + [OH]; 460
C-H: [CH2]S(=O)PCCC(=O)O + [H]; 415
C-H: CS(=O)PC[CH]C(=O)O + [H]; 386
C-H: CS(=O)P[CH]CC(=O)O + [H]; 385
C-C: [CH2]CPS(C)=O + O=[C]O; 383
C-C: [CH2]PS(C)=O + [CH2]C(=O)O; 343
P-H: CS(=O)[P]CCC(=O)O + [H]; 336
C-P: CS(=O)[PH] + [CH2]CC(=O)O; 310
C-S: [CH3] + O=[S]PCCC(=O)O; 227
P-S: C[S]=O + O=C(O)CC[PH]; 175

**CSCPC(C)=O**

C-H: [CH2]C(=O)PCSC + [H]; 403
C-H: [CH2]SCPC(C)=O + [H]; 394
C-H: CS[CH]PC(C)=O + [H]; 371
P-H: CSC[P]C(C)=O + [H]; 334
C-C: CSCP[C]=O + [CH3]; 330
C-S: [CH3] + CC(=O)PC[S]; 301
C-S: C[S] + [CH2]PC(C)=O; 288
C-P: [CH2]SC + CC(=O)[PH]; 276
C-P: CSC[PH] + C[C]=O; 268

**CSCPCCO**

O-H: CSCPCC[O] + [H]; 443
C-H: CSCP[CH]CO + [H]; 406
C-H: [CH2]SCPCCO + [H]; 398
C-O: [CH2]CPCSC + [OH]; 392
C-H: CSCPC[CH]O + [H]; 389
C-H: CS[CH]PCCO + [H]; 370
C-C: [CH2]PCSC + [CH2]O; 347
P-H: CSC[P]CCO + [H]; 337
C-P: CSC[PH] + [CH2]CO; 308
C-S: [CH3] + OCCPC[S]; 303
C-S: C[S] + [CH2]PCCO; 289
C-P: [CH2]SC + OCC[PH]; 276

**CSCPSC**

C-H: [CH2]SPCSC + [H]; 397
C-H: [CH2]SCPSC + [H]; 392
C-H: CS[CH]PSC + [H]; 365
P-H: CSC[P]SC + [H]; 316
C-S: [CH3] + CSPC[S]; 303
C-S: C[S] + [CH2]PSC; 286
P-S: CSC[PH] + C[S]; 281
C-S: CSCP[S] + [CH3]; 258
C-P: [CH2]SC + CS[PH]; 244

**CSPC[SiH3]**

C-H: [CH2]SPC[SiH3] + [H]; 397
C-H: CSP[CH][SiH3] + [H]; 389
Si-H: CSPC[SiH2] + [H]; 383
C-Si: [CH2]PSC + [SiH3]; 348
P-H: CS[P]C[SiH3] + [H]; 310
C-P: CS[PH] + [CH2][SiH3]; 273
P-S: C[S] + [SiH3]C[PH]; 273
C-S: [CH3] + [SiH3]CP[S]; 253

**FC(F)(F)OCP**

C-F: [F] + F[C](F)OCP; 537
C-O: F[C](F)F + [O]CP; 407
C-H: FC(F)(F)O[CH]P + [H]; 401
C-O: [O]C(F)(F)F + [CH2]P; 385
P-H: FC(F)(F)OC[PH] + [H]; 345
C-P: [CH2]OC(F)(F)F + [PH2]; 289

**FC(F)(F)OCPCl**

C-F: [F] + F[C](F)OCPCl; 536
C-O: F[C](F)F + [O]CPCl; 410
C-H: FC(F)(F)O[CH]PCl + [H]; 396
C-O: [O]C(F)(F)F + [CH2]PCl; 380
Cl-P: FC(F)(F)OC[PH] + [Cl]; 340
P-H: FC(F)(F)OC[P]Cl + [H]; 326
C-P: [CH2]OC(F)(F)F + [PH]Cl; 280